Electron affinities of radicals (calculated, isolated molecules, 298.15 K, ±1.8 kJ/mol)

radical: anion, electron affinity (kJ/mol)
COCC([O])O: COCC([O-])O, 242.2